Electron affinities of radicals, calculated (gas phase, 298.15 K, from a machine-learned potential, ±0.5 kcal/mol)

radical	anion	electron affinity (kcal/mol)
CC(C[CH]S(C)(=O)=O)OP(=O)(O)O	CC(C[CH-]S(C)(=O)=O)OP(=O)(O)O	61.1
[CH2]S(=O)(=O)CCC(C)OP(=O)(O)O	[CH2-]S(=O)(=O)CCC(C)OP(=O)(O)O	68.1
CC(CCS(C)(=O)=O)OP([O])(=O)O	CC(CCS(C)(=O)=O)OP(=O)([O-])O	107.9
CC(C[CH]S(C)(=O)=O)O[N+](=O)[O-]	CC(C[CH-]S(C)(=O)=O)O[N+](=O)[O-]	57.5
[CH2]S(=O)(=O)CCC(C)O[N+](=O)[O-]	[CH2-]S(=O)(=O)CCC(C)O[N+](=O)[O-]	59.2
C[C](CCS(C)(=O)=O)S(C)(=O)=O	C[C-](CCS(C)(=O)=O)S(C)(=O)=O	55.1
CC(C[CH]S(C)(=O)=O)S(C)(=O)=O	CC(C[CH-]S(C)(=O)=O)S(C)(=O)=O	55.7
[CH2]S(=O)(=O)CCC(C)S(C)(=O)=O	[CH2-]S(=O)(=O)CCC(C)S(C)(=O)=O	62.8
[CH2]S(=O)(=O)C(C)CCS(C)(=O)=O	[CH2-]S(=O)(=O)C(C)CCS(C)(=O)=O	63.6
CC(C[CH]S(C)(=O)=O)[N+](=O)[O-]	CC(C[CH-]S(C)(=O)=O)[N+](=O)[O-]	57.6
[CH2]S(=O)(=O)CCC(C)[N+](=O)[O-]	[CH2-]S(=O)(=O)CCC(C)[N+](=O)[O-]	61.0
CC(C[CH]S(C)(=O)=O)c1ccccc1	CC(C[CH-]S(C)(=O)=O)c1ccccc1	48.3
[CH2]S(=O)(=O)CCC(C)c1ccccc1	[CH2-]S(=O)(=O)CCC(C)c1ccccc1	54.2
CC(CC[S])C(C)(C)C	CC(CC[S-])C(C)(C)C	48.0
CC(CC[S])C(F)(F)F	CC(CC[S-])C(F)(F)F	55.5
C[C](CCS)C(N)=O	C[C-](CCS)C(N)=O	35.1
CC(CC[S])C(N)=O	CC(CC[S-])C(N)=O	61.4
CC(CCS)C([NH])=O	CC(CCS)C([NH-])=O	71.2
CC(CC[S])Cc1ccccc1	CC(CC[S-])Cc1ccccc1	51.8
CC(CC[S])N[N+](=O)[O-]	CC(CC[S-])N[N+](=O)[O-]	66.1
C[C](CCS)S(C)(=O)=O	C[C-](CCS)S(C)(=O)=O	48.1
CC(CC[S])S(C)(=O)=O	CC(CC[S-])S(C)(=O)=O	60.5
[CH2]S(=O)(=O)C(C)CCS	[CH2-]S(=O)(=O)C(C)CCS	54.8
CC(CC[S])[N+](=O)[O-]	CC(CC[S-])[N+](=O)[O-]	58.3